Computed conformers of CCOc1ncc(C(N)=O)c(N)n1 (isolated molecules, atoms numbered as in the SMILES, hydrogens last, machine-learned potential, ±0.004 eV):

conformer,shape,ΔE (eV)
1,C1-C2-O3-C4 180°; C2-O3-C4-N5 -180°; C6-C7-C8-N9 -10°; C7-C8-N9-H20 -21°; C7-C11-N12-H22 6°; hydrogen bond N12-H···O10 1.91 Å,0.000
2,C1-C2-O3-C4 180°; C2-O3-C4-N5 -1°; C6-C7-C8-N9 -12°; C7-C8-N9-H20 -22°; C7-C11-N12-H22 7°; hydrogen bond N12-H···O10 1.93 Å,0.000
3,C1-C2-O3-C4 -82°; C2-O3-C4-N5 -2°; C6-C7-C8-N9 12°; C7-C8-N9-H20 22°; C7-C11-N12-H22 -8°; hydrogen bond N12-H···O10 1.93 Å,0.016
4,C1-C2-O3-C4 82°; C2-O3-C4-N5 -179°; C6-C7-C8-N9 -9°; C7-C8-N9-H20 -20°; C7-C11-N12-H22 5°; hydrogen bond N12-H···O10 1.91 Å,0.019
5,C1-C2-O3-C4 -81°; C2-O3-C4-N5 178°; C6-C7-C8-N9 -9°; C7-C8-N9-H20 -173°; C7-C11-N12-H22 6°; hydrogen bond N12-H···O10 1.91 Å,0.019